A relaxed molecule, calculated positions (Å). Atoms in no particular order

{"atoms": ["H", "H", "H", "C", "H", "H", "C", "H", "C", "O", "H", "C", "H", "C", "H", "C", "C", "C", "H", "O", "H", "H"],
 "positions": [[-2.96, 2.67, -0.94], [-3.52, 0.93, -0.78], [-2.01, -1.06, 0.43], [-1.11, -0.27, -1.41], [3.48, 1.26, 0.81], [0.12, 0.17, 1.12], [-1.57, -1.37, -0.51], [-1.96, -2.27, -0.95], [1.95, -0.77, 0.72], [3.81, 0.61, 1.43], [-0.64, 1.87, -1.44], [-1.36, 1.15, -1.05], [2.01, 0.43, 2.48], [-2.71, 1.64, -0.76], [2.51, -1.44, 0.08], [0.66, -0.51, 0.47], [-0.09, -1.09, -0.65], [2.69, -0.17, 1.87], [-1.15, -0.46, -2.48], [-1.76, 1.43, 0.29], [3.12, -0.94, 2.51], [0.47, -1.8, -1.25]]}

SMILES: OC/C=C/[C@H]1C[C@H]1[C@H]1CO1